Conformers (computed, gas phase, atoms numbered as in the SMILES, hydrogens last, machine-learned potential, ±0.1 kcal/mol)

**NCSCc1ccccc1**

conformer: shape | relative energy (kcal/mol)
- 1: H11-N1-C2-S3 -70°; N1-C2-S3-C4 62°; C2-S3-C4-C5 55°; S3-C4-C5-C6 -120° | 0.00
- 2: H11-N1-C2-S3 -62°; N1-C2-S3-C4 85°; C2-S3-C4-C5 -59°; S3-C4-C5-C6 108° | 0.02
- 3: H11-N1-C2-S3 177°; N1-C2-S3-C4 -62°; C2-S3-C4-C5 -60°; S3-C4-C5-C6 105° | 0.43
- 4: H11-N1-C2-S3 -58°; N1-C2-S3-C4 179°; C2-S3-C4-C5 61°; S3-C4-C5-C6 68° | 1.44
- 5: H11-N1-C2-S3 -65°; N1-C2-S3-C4 70°; C2-S3-C4-C5 178°; S3-C4-C5-C6 97° | 1.60

**CSCOC(=O)/C=C/CO**

- 1: C1-S2-C3-O4 -79°; S2-C3-O4-C5 98°; C3-O4-C5-O6 0°; O4-C5-C7-C8 180°; C7-C8-C9-O10 3° | 0.00
- 2: C1-S2-C3-O4 69°; S2-C3-O4-C5 -180°; C3-O4-C5-O6 -1°; O4-C5-C7-C8 -179°; C7-C8-C9-O10 3° | 0.63
- 3: C1-S2-C3-O4 70°; S2-C3-O4-C5 180°; C3-O4-C5-O6 0°; O4-C5-C7-C8 2°; C7-C8-C9-O10 -3° | 1.18
- 4: C1-S2-C3-O4 70°; S2-C3-O4-C5 -177°; C3-O4-C5-O6 0°; O4-C5-C7-C8 2°; C7-C8-C9-O10 4° | 1.25
- 5: C1-S2-C3-O4 -69°; S2-C3-O4-C5 -179°; C3-O4-C5-O6 1°; O4-C5-C7-C8 179°; C7-C8-C9-O10 -125° | 1.35

**CSCOC(=O)/C=C\CO**

- 1: C1-S2-C3-O4 71°; S2-C3-O4-C5 84°; C3-O4-C5-O6 3°; O4-C5-C7-C8 168°; C7-C8-C9-O10 67°; hydrogen bond O10-H···O6 1.97 Å | 0.00
- 2: C1-S2-C3-O4 -70°; S2-C3-O4-C5 -176°; C3-O4-C5-O6 0°; O4-C5-C7-C8 170°; C7-C8-C9-O10 66°; hydrogen bond O10-H···O6 1.96 Å | 0.86
- 3: C1-S2-C3-O4 70°; S2-C3-O4-C5 -178°; C3-O4-C5-O6 0°; O4-C5-C7-C8 -167°; C7-C8-C9-O10 -68°; hydrogen bond O10-H···O6 1.96 Å | 0.88
- 4: C1-S2-C3-O4 -70°; S2-C3-O4-C5 -179°; C3-O4-C5-O6 1°; O4-C5-C7-C8 178°; C7-C8-C9-O10 -178° | 1.81
- 5: C1-S2-C3-O4 69°; S2-C3-O4-C5 173°; C3-O4-C5-O6 -3°; O4-C5-C7-C8 -27°; C7-C8-C9-O10 84° | 2.15

**C[S@@](=O)C(=C=O)CO**

- 1: C1-S2-C4-C5 123°; S2-C4-C7-O8 -69°; C4-C7-O8-H14 54°; hydrogen bond O8-H···O3 2.05 Å | 0.00
- 2: C1-S2-C4-C5 92°; S2-C4-C7-O8 54°; C4-C7-O8-H14 -74°; hydrogen bond O8-H···O3 2.17 Å | 1.68
- 3: C1-S2-C4-C5 120°; S2-C4-C7-O8 87°; C4-C7-O8-H14 -172° | 2.43
- 4: C1-S2-C4-C5 -107°; S2-C4-C7-O8 -77°; C4-C7-O8-H14 -64° | 3.40
- 5: C1-S2-C4-C5 -109°; S2-C4-C7-O8 63°; C4-C7-O8-H14 55° | 4.84

**COC(=O)CC(F)=S**

- 1: C1-O2-C3-O4 0°; O2-C3-C5-C6 -174°; C3-C5-C6-F7 71° | 0.00
- 2: C1-O2-C3-O4 1°; O2-C3-C5-C6 34°; C3-C5-C6-F7 60° | 0.04
- 3: C1-O2-C3-O4 178°; O2-C3-C5-C6 -179°; C3-C5-C6-F7 75° | 7.97

**OB(OC(F)(F)F)O[C@]12CCC[C@H]1CCC2**

- 1: H17-O1-B2-O3 1°; O1-B2-O3-C4 180°; B2-O3-C4-F5 -61°; O1-B2-O8-C9 1°; B2-O8-C9-C10 -71° | 0.00
- 2: H17-O1-B2-O3 0°; O1-B2-O3-C4 -179°; B2-O3-C4-F5 -60°; O1-B2-O8-C9 0°; B2-O8-C9-C10 171° | 0.18